**Conformers of O=S(=O)(Nc1cncnc1NO)[C@@H]1CC[C@@H](NCF)C1, computed (isolated molecules, atoms numbered as in the SMILES, hydrogens last, machine-learned potential, ±0.1 kcal/mol)**

conformer	shape	relative energy (kcal/mol)
1	O1-S2-N4-C5 56°; S2-N4-C5-C6 106°; N9-C10-N11-O12 -11°; C10-N11-O12-H25 7°; O1-S2-C13-C14 -175°; hydrogen bond N11-H···O1 1.99 Å; hydrogen bond O12-H···N9 1.93 Å	0.00
2	O1-S2-N4-C5 1°; S2-N4-C5-C6 -130°; N9-C10-N11-O12 3°; C10-N11-O12-H25 4°; O1-S2-C13-C14 -178°; hydrogen bond N11-H···O1 2.01 Å; hydrogen bond O12-H···N9 1.91 Å	1.77
3	O1-S2-N4-C5 50°; S2-N4-C5-C6 -58°; N9-C10-N11-O12 128°; C10-N11-O12-H25 144°; O1-S2-C13-C14 69°	2.86
4	O1-S2-N4-C5 -149°; S2-N4-C5-C6 52°; N9-C10-N11-O12 -19°; C10-N11-O12-H25 14°; O1-S2-C13-C14 -170°; hydrogen bond O12-H···N9 1.96 Å	3.14
5	O1-S2-N4-C5 43°; S2-N4-C5-C6 -102°; N9-C10-N11-O12 9°; C10-N11-O12-H25 -3°; O1-S2-C13-C14 -71°; hydrogen bond N11-H···O3 2.12 Å; hydrogen bond O12-H···N9 1.93 Å	3.15